Computed reaction enthalpies from bond strengths (gas phase, 298.15 K, bond dissociation enthalpies in kcal/mol, from a machine-learned potential, ±0.5 kcal/mol)

O=C1OC(O)CC1CO + C (methane) -> CC(O)C1CC(O)OC1=O + [H][H] (hydrogen)
Broken: C-H in O=C1OC(O)CC1CO 96.0, C-H in C (methane) 104.7
Formed: C-C in CC(O)C1CC(O)OC1=O 88.7, H-H in [H][H] (hydrogen) 104.1
ΔH = 200.7 - 192.8 = 7.9 kcal/mol